Effects of one substituent, calculated (gas phase, 298.15 K, ±2 kJ/mol)

Bond dissociation enthalpy

substituent: molecule | product | bond dissociation enthalpy (kJ/mol)
H: CC(=O)NCc1ccc(N)cc1 | C[C]=O + [NH]Cc1ccc(N)cc1 | 406.4
tert-butyl: CC(C)(C)CC(=O)NCc1ccc(N)cc1 | CC(C)(C)C[C]=O + [NH]Cc1ccc(N)cc1 | 408.5
ethyl: CCCC(=O)NCc1ccc(N)cc1 | CCC[C]=O + [NH]Cc1ccc(N)cc1 | 408.8
cyclopropyl: Nc1ccc(CNC(=O)CC2CC2)cc1 | [NH]Cc1ccc(N)cc1 + O=[C]CC1CC1 | 410.7
dimethylamino: CN(C)CC(=O)NCc1ccc(N)cc1 | CN(C)C[C]=O + [NH]Cc1ccc(N)cc1 | 416.0
difluoromethyl: Nc1ccc(CNC(=O)CC(F)F)cc1 | [NH]Cc1ccc(N)cc1 + O=[C]CC(F)F | 418.6

bromo: C=CCC(N)CBr | C=CC[CH]CBr + [NH2] | 353.4
methylthio: C=CCC(N)CSC | C=CC[CH]CSC + [NH2] | 359.5
chloro: C=CCC(N)CCl | C=CC[CH]CCl + [NH2] | 362.3
mercapto: C=CCC(N)CS | C=CC[CH]CS + [NH2] | 362.9
formyl: C=CCC(N)CC=O | C=CC[CH]CC=O + [NH2] | 363.6
cyclopropyl: C=CCC(N)CC1CC1 | C=CC[CH]CC1CC1 + [NH2] | 364.6
phenyl: C=CCC(N)Cc1ccccc1 | C=CC[CH]Cc1ccccc1 + [NH2] | 368.6
carbamoyl: C=CCC(N)CC(N)=O | C=CC[CH]CC(N)=O + [NH2] | 374.4

Proton affinity

substituent: molecule | product | proton affinity (kJ/mol)
cyano: N#CN1CC(C=O)CC1=O | N#CN1CC(C=O)CC1=[OH+] | 805.4
trifluoromethyl: O=CC1CC(=O)N(C(F)(F)F)C1 | O=CC1CC(=[OH+])N(C(F)(F)F)C1 | 835.6
formyl: O=CC1CC(=O)N(C=O)C1 | O=CC1CC(=[OH+])N(C=O)C1 | 846.1
methylsulfonyl: CS(=O)(=O)N1CC(C=O)CC1=O | CS(=O)(=O)N1CC(C=O)CC1=[OH+] | 871.0
acetoxy: CC(=O)ON1CC(C=O)CC1=O | CC(=O)ON1CC(C=O)CC1=[OH+] | 878.6
mercapto: O=CC1CC(=O)N(S)C1 | O=CC1CC(=[OH+])N(S)C1 | 880.7
vinyl: C=CN1CC(C=O)CC1=O | C=CN1CC(C=O)CC1=[OH+] | 882.0
ethyl: CCN1CC(C=O)CC1=O | CCN1CC(C=O)CC1=[OH+] | 906.3